## Heats of reaction (calculated, gas phase, 298.15 K, ±0.6 kcal/mol)

{"reaction": "N#CCCCCS + C → CCCCC#N + CS", "type": "exchange of groups with methane", "delta_h_kcal_per_mol": 3.5}
{"reaction": "N#CCCCCS + ClCl → N#CCCCC(S)Cl + Cl", "type": "chlorination of a saturated carbon", "delta_h_kcal_per_mol": -28.4}
{"reaction": "N#CCCCC[N+](=O)[O-] + 3 [H][H] → N#CCCCCN + 2 O", "type": "reduction of the nitro group with hydrogen", "delta_h_kcal_per_mol": -102.7}
{"reaction": "N#CCCCC[N+](=O)[O-] + ClCl → N#CCCC(Cl)C[N+](=O)[O-] + Cl", "type": "chlorination of a saturated carbon", "delta_h_kcal_per_mol": -27.3}